## Computed proton affinities of CC(=O)CC=CC(=O)CC(C)=O (isolated molecules, 298.15 K, machine-learned potential, ±2 kJ/mol)

ion formed: atom; proton affinity (kJ/mol)
CC(=O)CC=CC(=[OH+])CC(C)=O: O; 908.1